## Reaction thermochemistry, calculated (isolated molecules, 298.15 K, from a machine-learned potential, ±4 kJ/mol)

reaction: type, ΔH (kJ/mol)
C#Cc1cc(CN)cc(C(F)(F)F)n1 + methane (C) ⇌ acetylene (C#C) + Cc1cc(CN)cc(C(F)(F)F)n1: exchange of groups with methane, 17.0
C#Cc1cc(CN)cc(C(F)(F)F)n1 + chlorine (ClCl) ⇌ C#Cc1cc(CN)c(Cl)c(C(F)(F)F)n1 + hydrogen chloride (Cl): chlorination of the aromatic ring, -102.8
C#Cc1cc(CN)cc(C(F)(F)F)n1 + chlorine (ClCl) ⇌ C#Cc1nc(C(F)(F)F)cc(CN)c1Cl + hydrogen chloride (Cl): chlorination of the aromatic ring, -113.8
C#Cc1cc(CN)cc(C(F)(F)F)n1 + nitric acid (O[N+](=O)[O-]) ⇌ C#Cc1nc(C(F)(F)F)cc(CN)c1[N+](=O)[O-] + water (O): nitration of the aromatic ring with nitric acid, -92.3
C#Cc1cc(CN)cc(C(F)(F)F)n1 + chlorine (ClCl) ⇌ C#Cc1cc(C(N)Cl)cc(C(F)(F)F)n1 + hydrogen chloride (Cl): chlorination of a saturated carbon, -136.2
C#Cc1cc(CN)cc(C(F)(F)F)n1 + hydrogen ([H][H]) ⇌ C=Cc1cc(CN)cc(C(F)(F)F)n1: hydrogenation of the C#C bond to C=C, -184.3
C#Cc1cc(CN)cc(C(F)(F)F)n1 + nitric acid (O[N+](=O)[O-]) ⇌ C#Cc1cc(CN)c([N+](=O)[O-])c(C(F)(F)F)n1 + water (O): nitration of the aromatic ring with nitric acid, -81.6
CC(=O)c1ccc2ccc(O)nc2c1 + hydrogen ([H][H]) ⇌ CC(O)c1ccc2ccc(O)nc2c1: hydrogenation of the C=O bond, -51.7
CC(=O)c1ccc2ccc(O)nc2c1 + hydroxylamine (NO) ⇌ CC(=NO)c1ccc2ccc(O)nc2c1 + water (O): oxime formation, -43.5
CC(=O)c1ccc2ccc(O)nc2c1 + methanol (CO) ⇌ COC(C)(O)c1ccc2ccc(O)nc2c1: addition of methanol to the carbonyl group, -29.8
CC(=O)c1ccc2ccc(O)nc2c1 + nitric acid (O[N+](=O)[O-]) ⇌ CC(=O)c1ccc2cc([N+](=O)[O-])c(O)nc2c1 + water (O): nitration of the aromatic ring with nitric acid, -106.0
CC(=O)c1ccc2ccc(O)nc2c1 + nitric acid (O[N+](=O)[O-]) ⇌ CC(=O)c1cc([N+](=O)[O-])c2ccc(O)nc2c1 + water (O): nitration of the aromatic ring with nitric acid, -108.5
CC(=O)c1ccc2ccc(O)nc2c1 + hydrogen cyanide (C#N) ⇌ CC(O)(C#N)c1ccc2ccc(O)nc2c1: addition of hydrogen cyanide to the carbonyl group, -32.2
CC(=O)c1ccc2ccc(O)nc2c1 + chlorine (ClCl) ⇌ O=C(CCl)c1ccc2ccc(O)nc2c1 + hydrogen chloride (Cl): chlorination of a saturated carbon, -99.8
CC(=O)c1ccc2ccc(O)nc2c1 + methane (C) ⇌ acetaldehyde (CC=O) + Cc1ccc2ccc(O)nc2c1: exchange of groups with methane, 41.4
C=CCC(c1ccccc1)c1ccco1 + chlorine (ClCl) ⇌ C=CCC(c1ccccc1)c1occc1Cl + hydrogen chloride (Cl): chlorination of the aromatic ring, -113.4
C=CCC(c1ccccc1)c1ccco1 + nitric acid (O[N+](=O)[O-]) ⇌ C=CCC(c1ccccc1)c1cc([N+](=O)[O-])co1 + water (O): nitration of the aromatic ring with nitric acid, -116.2
C=CCC(c1ccccc1)c1ccco1 + water (O) ⇌ OCCCC(c1ccccc1)c1ccco1: addition of water to the C=C bond, -35.5
C=CCC(c1ccccc1)c1ccco1 + hydrogen bromide (Br) ⇌ CC(Br)CC(c1ccccc1)c1ccco1: addition of hydrogen bromide to the C=C bond, -88.0
C=CCC(c1ccccc1)c1ccco1 + hydrogen bromide (Br) ⇌ BrCCCC(c1ccccc1)c1ccco1: addition of hydrogen bromide to the C=C bond, -74.6
C=CCC(c1ccccc1)c1ccco1 + methane (C) ⇌ C=CCCc1ccco1 + toluene (Cc1ccccc1): exchange of groups with methane, 13.9
C=CCC(c1ccccc1)c1ccco1 + chlorine (ClCl) ⇌ C=CCC(Cl)(c1ccccc1)c1ccco1 + hydrogen chloride (Cl): chlorination of a saturated carbon, -117.3
C=CCC(c1ccccc1)c1ccco1 + hydrogen chloride (Cl) ⇌ ClCCCC(c1ccccc1)c1ccco1: addition of hydrogen chloride to the C=C bond, -64.9
OCc1nc(F)co1 ⇌ O=Cc1nc(F)co1 + hydrogen ([H][H]): loss of hydrogen from the alcohol, 83.0
OCc1nc(F)co1 + chlorine (ClCl) ⇌ OC(Cl)c1nc(F)co1 + hydrogen chloride (Cl): chlorination of a saturated carbon, -128.0
OCc1nc(F)co1 + chlorine (ClCl) ⇌ OCc1nc(F)c(Cl)o1 + hydrogen chloride (Cl): chlorination of the aromatic ring, -98.6
OCc1nc(F)co1 + nitric acid (O[N+](=O)[O-]) ⇌ O=[N+]([O-])c1oc(CO)nc1F + water (O): nitration of the aromatic ring with nitric acid, -82.8
OCc1nc(F)co1 + methane (C) ⇌ methanol (CO) + Cc1nc(F)co1: exchange of groups with methane, 11.8